**Conformers, computed (gas phase, atoms numbered as in the SMILES, hydrogens last, ±0.1 kcal/mol)**

C[C@H]1CSC[C@H]2C[C@@](C)(F)CC[C@H]21:

conformer	shape	relative energy (kcal/mol)
1	C1 on C2 equatorial; C7 on C6 equatorial; C12 on C13 axial; C5 on C6 axial; C9 on C8 equatorial; F10 on C8 axial; C2 on C13 equatorial	0.00
2	differs in other angles	6.45
3	differs in other angles	7.44

C[C@H]1CSC[C@H]2C[C@@](C)(F)CC[C@@H]21:

conformer	shape	relative energy (kcal/mol)
1	differs in other angles	0.00
2	differs in other angles	0.91
3	differs in other angles	1.41
4	differs in other angles	3.86
5	differs in other angles	4.25

C[C@H]1CSC[C@@H]2C[C@](C)(F)CC[C@H]21:

conformer	shape	relative energy (kcal/mol)
1	differs in other angles	0.00
2	differs in other angles	1.96

N#Cc1c(S)cccc1[N+](=O)[O-]:

conformer	shape	relative energy (kcal/mol)
1	C3-C4-S5-H13 1°; C8-C9-N10-O11 -19°	0.00
2	C3-C4-S5-H13 -179°; C8-C9-N10-O11 159°	1.57